## Computed geometry (gas phase, Å, at the energy minimum)

21
C5H3FN6O4S2
N -0.543 0.296 -2.259
O 0.077 3.802 0.373
S -0.013 -3.130 3.095
O -0.982 -0.281 -3.422
C -0.331 1.323 0.940
H -1.376 3.358 -1.567
N -0.953 2.467 -1.361
C 1.306 -4.062 2.463
N 2.018 -3.522 1.549
S 0.229 2.506 -0.190
C 0.535 -1.940 1.963
H 1.147 -0.118 0.394
N -1.761 0.618 -4.107
O 1.452 2.057 -0.755
C 0.301 0.154 1.007
O -0.140 -0.774 1.907
N -1.817 1.687 -3.447
F 1.535 -5.265 2.928
N 1.558 -2.254 1.250
C -1.063 1.486 -2.310
H -1.181 1.591 1.549
SMILES: O=S(=O)(/C=C/Oc1nnc(F)s1)Nc1nnon1

21
C5H3FN6O4S2
N 2.641 1.252 0.253
N -2.141 0.053 -3.257
N -2.492 -0.950 -2.586
C 2.539 3.441 0.284
C 1.494 1.448 0.805
N -0.996 0.134 -1.337
C 1.070 -0.793 1.081
O -2.005 -2.921 1.722
H -2.564 -2.632 -0.661
O 0.647 0.489 1.216
H 0.610 -2.829 0.999
N 3.268 2.445 -0.053
S -1.508 -1.721 1.146
C -1.787 -0.896 -1.401
F 2.905 4.686 0.096
C 0.225 -1.824 1.075
H 2.139 -0.927 0.988
O -1.902 -0.438 1.601
S 1.007 3.093 1.016
N -1.930 -1.876 -0.457
O -1.219 0.767 -2.531
SMILES: O=S(=O)(/C=C\Oc1nnc(F)s1)Nc1nnon1